Geometry, computed (gas phase, Å, at the energy minimum):

**CCC(=O)/N=C\c1cccs1, C8H9NOS**

20
CCC(=O)/N=C\c1cccs1
C 0.2196 0.4174 -1.5184
C 0.0108 1.6857 -0.8326
C -0.1207 0.2096 -2.8363
C -0.2684 -0.5641 3.1774
H -1.4004 0.0567 1.4283
H 0.4523 -0.1407 3.8727
C 0.4726 1.0385 1.3831
H -1.2087 1.3129 2.6217
H 0.9619 -2.9173 -2.3294
C 0.6613 -1.8844 -2.2759
C -0.6954 0.4706 2.1537
H -1.1294 -0.9208 3.7391
H 0.2058 -1.4148 2.6919
N 0.1002 1.9702 0.4049
C 0.1288 -1.1118 -3.2721
S 0.8737 -1.0173 -0.8207
O 1.6317 0.8007 1.6352
H -0.0676 -1.4727 -4.2689
H -0.2849 2.4929 -1.5000
H -0.5432 0.9885 -3.4537

Rotational constants (GHz): 1.917, 0.658, 0.561

**CC/C=N/C(=O)CC#N, C6H8N2O**

17
CC/C=N/C(=O)CC#N
H 2.5497 -0.0332 -1.6942
O 0.8983 2.3861 -1.1837
H 0.3345 -0.3337 2.6611
H -0.0577 -1.7172 1.6535
C 0.8043 -0.8660 -2.4725
C -0.4865 -0.9317 2.2716
H 1.8104 0.9019 -3.0048
H -1.0067 -1.3928 3.1083
C -0.8204 0.6068 0.2960
H -1.8995 0.7027 2.0844
H -2.2808 -0.6674 1.0853
H -1.4695 1.2361 -0.3184
C 1.6048 0.3039 -2.1214
N 0.1429 -1.7739 -2.7434
C 0.9098 1.1849 -1.0890
N 0.4099 0.4683 0.0027
C -1.4437 -0.0749 1.4647

Rotational constants (GHz): 2.171, 1.096, 0.820

**CC/C=N\C(=O)CC(C)=O, C7H11NO2**

21
CC/C=N\C(=O)CC(C)=O
N 1.5356 0.5681 -0.7251
H -3.3574 1.3619 0.3219
C 1.1725 -1.2809 2.3096
C 1.5855 -1.3730 0.8430
H -2.4227 2.5989 -0.5521
H -3.3252 1.3994 -1.4613
C -1.5367 0.6621 -0.5428
H 2.4666 -2.0138 0.7478
O 0.9058 -1.0270 -2.2589
H 0.7940 -1.8094 0.2406
C -2.7451 1.5573 -0.5524
H -0.4382 1.7613 -2.0111
H 2.7040 0.5187 0.9011
H 0.9797 -2.2725 2.7133
H 1.9569 -0.8211 2.9114
C -0.6554 0.7184 -1.7754
H 0.2652 -0.6894 2.4103
H -1.2057 0.2906 -2.6141
O -1.2829 -0.0736 0.3850
C 1.9671 -0.0282 0.3125
C 0.6364 -0.0475 -1.6035

Rotational constants (GHz): 1.776, 1.003, 0.744

**CC/C=N/C(=O)CCN, C6H12N2O**

21
CC/C=N/C(=O)CCN
H 2.3884 2.6899 -1.5097
H 1.1906 1.9699 0.5256
N 1.4007 1.4127 -2.8185
H -0.0627 -1.5977 2.9875
C -0.9107 -1.2910 0.3272
H 0.6705 3.0574 -1.6524
O -1.0935 1.0284 -1.2451
H -1.7042 -0.9804 2.9797
C -0.2433 0.7584 -0.4258
H 0.4450 1.1754 -3.0512
N -0.4795 -0.1362 0.6404
C 1.1248 1.3870 -0.3956
H -1.0426 -1.5670 -0.7231
C 1.4005 2.2432 -1.6156
H -0.6614 -3.2102 1.1440
H 1.8623 0.5861 -0.3145
C -1.2648 -2.3210 1.3468
C -1.0980 -1.8621 2.7833
H -1.3976 -2.6508 3.4705
H 1.7727 1.9322 -3.6013
H -2.2971 -2.6241 1.1481

Rotational constants (GHz): 4.360, 0.676, 0.648